# Calculated tautomeric equilibria (isolated molecules, 298.15 K, ±1.7 kJ/mol)

tautomer A	tautomer B	ΔH (A to B) (kJ/mol)	ΔG (A to B) (kJ/mol)
COC(O)=C1C2CC12	COC(=O)C1C2CC21	-161	-159
CSCOC(O)=C(C)N	CSCOC(=O)C(C)N	-99	-99
C=C(N)C(O)OCSC	CSCOC(=O)C(C)N	-94	-96
CSCOC(O)C(C)=N	CSCOC(=O)C(C)N	-74	-74
C=CC(Cl)N=CC	C=CNC(Cl)C=C	10	13